Calculated positions (Å), relaxed molecules. Atoms in the order of the SMILES, hydrogens last

C[Si](C)(C)c1cccc(CCC(=O)O)c1:

Bonds of each atom but hydrogen, with their lengths:
C1: Si2 1.868, H16 1.092, H17 1.090, H18 1.091
Si2: C1 1.868, C3 1.868, C4 1.869, C5 1.873
C3: Si2 1.868, H19 1.091, H20 1.091, H21 1.091
C4: Si2 1.869, H22 1.091, H23 1.091, H24 1.091
C5: Si2 1.873, C6 1.398, C15 1.401
C6: C5 1.398, C7 1.392, H25 1.083
C7: C6 1.392, C8 1.388, H26 1.081
C8: C7 1.388, C9 1.396, H27 1.084
C9: C8 1.396, C10 1.506, C15 1.393
C10: C9 1.506, C11 1.527, H28 1.089, H29 1.090
C11: C10 1.527, C12 1.505, H30 1.089, H31 1.093
C12: C11 1.505, O13 1.205, O14 1.348
O13: C12 1.205
O14: C12 1.348, H32 0.965
C15: C5 1.401, C9 1.393, H33 1.084

Double bond: C12=O13
Aromatic bonds: C5:C6, C5:C15, C6:C7, C7:C8, C8:C9, C9:C15

atom	x (Å)	y (Å)	z (Å)
C1	1.911	2.018	-2.031
Si2	1.487	1.810	-0.224
C3	2.725	0.664	0.578
C4	1.504	3.472	0.630
C5	-0.215	1.042	-0.075
C6	-1.302	1.712	0.494
C7	-2.548	1.099	0.595
C8	-2.723	-0.198	0.133
C9	-1.659	-0.897	-0.441
C10	-1.839	-2.322	-0.893
C11	-1.647	-3.314	0.252
C12	-0.214	-3.400	0.703
O13	0.753	-3.196	0.014
O14	-0.115	-3.774	1.994
C15	-0.422	-0.264	-0.539
H16	2.912	2.437	-2.152
H17	1.204	2.684	-2.525
H18	1.886	1.059	-2.551
H19	2.682	-0.331	0.132
H20	2.524	0.557	1.645
H21	3.743	1.040	0.462
H22	1.256	3.379	1.688
H23	2.496	3.921	0.559
H24	0.795	4.166	0.176
H25	-1.182	2.723	0.863
H26	-3.380	1.632	1.034
H27	-3.694	-0.673	0.211
H28	-1.128	-2.555	-1.684
H29	-2.842	-2.455	-1.299
H30	-2.271	-3.059	1.107
H31	-1.928	-4.322	-0.063
H32	0.829	-3.838	2.186
H33	0.399	-0.819	-0.979

CC(C)[C@H]1C[C@H]1/C=C/c1ccccc1:

Bonds of each atom but hydrogen, with their lengths:
C1: C2 1.524, H15 1.089, H16 1.091, H17 1.092
C2: C1 1.524, C3 1.524, C4 1.509, H18 1.094
C3: C2 1.524, H19 1.092, H20 1.089, H21 1.091
C4: C2 1.509, C5 1.495, C6 1.515, H22 1.084
C5: C4 1.495, C6 1.516, H23 1.081, H24 1.080
C6: C4 1.515, C5 1.516, C7 1.469, H25 1.083
C7: C6 1.469, C8 1.340, H26 1.084
C8: C7 1.340, C9 1.466, H27 1.085
C9: C8 1.466, C10 1.398, C14 1.401
C10: C9 1.398, C11 1.390, H28 1.082
C11: C10 1.390, C12 1.389, H29 1.081
C12: C11 1.389, C13 1.393, H30 1.080
C13: C12 1.393, C14 1.387, H31 1.081
C14: C9 1.401, C13 1.387, H32 1.081

Double bond: C7=C8
Aromatic bonds: C9:C10, C9:C14, C10:C11, C11:C12, C12:C13, C13:C14

atom	x (Å)	y (Å)	z (Å)
C1	-0.997	-1.718	-3.723
C2	-0.903	-1.061	-2.351
C3	-1.939	0.046	-2.197
C4	-1.069	-2.099	-1.268
C5	0.097	-2.903	-0.790
C6	-0.538	-1.884	0.135
C7	0.199	-0.666	0.499
C8	0.063	-0.043	1.677
C9	0.765	1.170	2.107
C10	0.355	1.809	3.281
C11	0.978	2.970	3.725
C12	2.033	3.513	3.003
C13	2.460	2.883	1.836
C14	1.836	1.725	1.395
H15	-0.253	-2.506	-3.833
H16	-0.846	-0.988	-4.519
H17	-1.984	-2.165	-3.862
H18	0.093	-0.618	-2.257
H19	-2.946	-0.367	-2.280
H20	-1.852	0.530	-1.225
H21	-1.824	0.804	-2.973
H22	-2.018	-2.621	-1.308
H23	1.067	-2.646	-1.193
H24	-0.039	-3.949	-0.559
H25	-1.153	-2.288	0.930
H26	0.884	-0.267	-0.240
H27	-0.642	-0.450	2.395
H28	-0.466	1.390	3.848
H29	0.640	3.447	4.634
H30	2.523	4.413	3.345
H31	3.287	3.292	1.272
H32	2.193	1.244	0.495